**Geometry (calculated, isolated molecules, Å, at the energy minimum)**

CC(C)N1COC[C@@H]2C[C@@H](CCO)[C@@](CO)(C(F)(F)F)[C@H]21, C14H24F3NO3

45
CC(C)N1COC[C@@H]2C[C@@H](CCO)[C@@](CO)(C(F)(F)F)[C@H]21 C14H24F3NO3
O -3.142 -0.248 -0.668
C 1.466 -0.783 0.589
H 0.122 1.844 -2.524
C 0.678 -2.082 0.503
C 0.599 0.233 -0.151
H 1.052 3.916 1.142
C 1.013 3.996 0.058
N 1.208 1.547 0.009
C 2.557 1.457 -0.549
C -0.851 -0.112 0.312
H 2.518 1.148 -1.609
H 1.541 -0.451 1.623
O 3.379 0.553 0.138
F -0.465 -0.251 2.677
C 0.441 2.783 -2.071
F -2.473 0.142 2.022
H 1.416 3.044 -2.482
H 2.864 -1.080 -1.026
C -0.788 -1.674 0.204
C -1.797 -2.496 1.005
C -1.674 -3.976 0.700
F -0.986 1.678 1.886
C -1.914 0.451 -0.655
H 0.358 4.824 -0.211
H -2.431 -4.521 1.269
C 2.867 -0.766 0.028
H 0.747 -2.638 1.438
H -1.835 -5.099 -0.886
O -1.868 -4.161 -0.697
H -2.090 1.511 -0.461
H 3.543 -1.412 0.583
C 0.478 2.702 -0.543
H -0.995 -1.879 -0.847
H -0.540 2.600 -0.185
H 1.054 -2.732 -0.290
H 0.597 -0.063 -1.220
C -1.171 0.364 1.723
H -1.515 0.357 -1.663
H -3.601 -0.057 0.152
H 3.035 2.428 -0.476
H -0.691 -4.351 0.999
H -0.263 3.556 -2.379
H -2.809 -2.182 0.765
H -1.641 -2.362 2.077
H 2.009 4.239 -0.309

Rotational constants (GHz): 0.443, 0.250, 0.212

CC(C)N1COC[C@@H]2C[C@H](CCO)[C@@](CO)(C(F)(F)F)[C@@H]21, C14H24F3NO3

45
CC(C)N1COC[C@@H]2C[C@H](CCO)[C@@](CO)(C(F)(F)F)[C@@H]21 C14H24F3NO3
C 1.970 -0.434 0.136
H 1.572 1.569 0.828
O -1.055 1.606 0.908
N -0.193 -0.954 1.331
H 0.139 -1.434 3.323
C 0.996 1.265 -1.228
F -1.072 0.422 -3.109
H -1.885 -1.538 0.299
F -1.568 -1.344 -1.991
C -0.596 -0.439 -2.201
C -1.229 -3.276 1.301
C -1.440 -1.761 1.263
H 2.929 -1.939 1.366
H -0.475 -3.603 0.584
H 3.565 -0.297 1.575
H 0.561 2.644 -3.575
H 1.010 -2.489 2.181
C 0.685 -1.457 2.382
C -1.372 0.977 -0.310
C -2.415 -1.316 2.344
H -2.031 -1.525 3.342
C 1.956 1.069 -0.063
H -0.936 -3.623 2.292
C 2.659 -0.877 1.410
F 0.413 -1.101 -2.790
H 2.948 1.465 -0.281
H 0.056 3.113 -0.599
O 1.820 -0.660 2.530
H 1.606 3.285 -1.386
H -0.363 4.811 -3.641
C 0.485 -0.860 0.022
H -1.020 2.798 -2.804
H -2.218 0.297 -0.195
H 2.490 -0.884 -0.714
H -0.726 0.882 1.469
H -2.616 -0.249 2.269
O 0.102 4.537 -2.849
C 0.658 2.742 -1.428
H -2.165 -3.770 1.044
C -0.157 0.248 -0.919
H -3.357 -1.854 2.238
H 0.432 -1.835 -0.476
H 1.508 0.912 -2.129
H -1.689 1.757 -0.999
C 0.021 3.120 -2.749

Rotational constants (GHz): 0.451, 0.244, 0.214

CC(C)N1CSC[C@@]1(/C=C/C(C)(C)CCO)Oc1nncc(Cl)n1, C16H25ClN4O2S

49
CC(C)N1CSC[C@@]1(/C=C/C(C)(C)CCO)Oc1nncc(Cl)n1 C16H25ClN4O2S
H 0.792 1.717 -0.859
C -1.361 1.430 2.594
Cl -4.012 0.729 -3.314
C 1.810 -2.291 0.940
H 4.319 -0.075 0.063
C 2.571 -1.810 -2.017
C -0.354 3.109 1.001
N 2.076 -0.808 -1.091
C 2.390 -1.016 0.330
C 3.898 -0.963 0.534
H 4.118 -0.930 1.600
O -0.130 -1.542 -1.320
C 0.918 -0.015 -2.952
H -2.539 2.376 -0.498
N -2.080 -2.597 -1.184
H 1.954 -0.168 0.853
H 2.221 -3.184 0.468
C -0.622 0.698 0.320
H 0.727 -2.330 0.841
C -1.417 -1.514 -1.619
C 0.298 0.779 -0.637
H -1.980 2.186 3.088
C -3.983 -1.665 -2.064
C -0.097 1.270 3.419
H -1.932 0.495 2.631
H 3.658 -1.831 -2.000
H -5.044 -1.751 -2.231
H -3.075 2.924 1.101
H -0.037 0.003 -3.464
H 0.484 2.190 3.416
C 0.778 -0.373 -1.473
H -1.084 -0.265 0.523
H 0.684 2.935 1.285
H 2.179 -2.809 -1.816
C -3.238 -0.570 -2.489
S 1.994 -1.287 -3.664
H 2.073 -2.329 1.998
C -2.595 2.109 0.557
H -3.227 1.223 0.649
N -3.379 -2.660 -1.423
N -1.949 -0.478 -2.280
O 0.783 0.266 2.933
H 0.321 -0.575 2.948
H -0.762 3.889 1.645
H -0.366 3.486 -0.022
H 1.389 0.962 -3.021
C -1.190 1.841 1.120
H -0.374 1.064 4.457
H 4.393 -1.843 0.123

Rotational constants (GHz): 0.227, 0.187, 0.130